Reaction energies, computed (isolated molecules, 298.15 K, ±1 kcal/mol)

reaction: type, heat of reaction (kcal/mol)
CN(C)C(=O)C(=O)c1ccc(C(F)(F)F)cc1 + C (methane) ⇌ CC(=O)c1ccc(C(F)(F)F)cc1 + CN(C)C=O (N,N-dimethylformamide): exchange of groups with methane, 0.6
CN(C)C(=O)C(=O)c1ccc(C(F)(F)F)cc1 + O[N+](=O)[O-] (nitric acid) ⇌ CN(C)C(=O)C(=O)c1ccc(C(F)(F)F)cc1[N+](=O)[O-] + O (water): nitration of the aromatic ring with nitric acid, -25.9